Relaxed molecules, calculated positions (Å). Atoms in the order of the SMILES, hydrogens last

Positions:
C1 -0.054 1.820 1.544
N2 -0.395 0.619 0.796
C3 -0.156 -0.595 1.379
C4 -0.238 -1.847 0.866
Si5 -0.791 -2.558 -0.743
C6 -0.500 0.732 -0.636
C7 0.845 0.597 -1.371
C8 1.710 1.755 -1.155
N9 2.369 2.687 -0.969
H10 -0.303 1.667 2.591
H11 1.000 2.088 1.464
H12 -0.648 2.653 1.173
H13 0.120 -0.492 2.423
H14 -0.016 -2.607 1.607
H15 -0.631 -4.021 -0.658
H16 -2.210 -2.266 -1.050
H17 -0.011 -2.077 -1.909
H18 -0.953 1.694 -0.876
H19 -1.174 -0.037 -1.010
H20 0.673 0.488 -2.441
H21 1.359 -0.300 -1.025

Bonds of each atom but hydrogen, with their lengths:
C1: N2 1.455, H10 1.087, H11 1.090, H12 1.088
N2: C1 1.455, C3 1.368, C6 1.440
C3: N2 1.368, C4 1.356, H13 1.085
C4: C3 1.356, Si5 1.844, H14 1.084
Si5: C4 1.844, H15 1.474, H16 1.481, H17 1.483
C6: N2 1.440, C7 1.539, H18 1.090, H19 1.089
C7: C6 1.539, C8 1.461, H20 1.089, H21 1.090
C8: C7 1.461, N9 1.157
N9: C8 1.157

Double bond: C3=C4
Triple bond: C8#N9

SMILES: CN(/C=C\[SiH3])CCC#N

---

Positions:
C1 0.879 -2.133 -1.774
C2 1.683 -0.981 -1.186
C3 1.032 -0.386 0.054
C4 -0.214 0.414 -0.279
O5 -0.528 0.676 -1.423
N6 -1.002 0.841 0.774
C7 -2.105 1.734 0.445
C8 -0.538 0.846 2.105
F9 0.236 1.978 2.378
H10 -0.106 -1.794 -2.086
H11 0.754 -2.932 -1.041
H12 1.382 -2.555 -2.642
H13 1.808 -0.198 -1.932
H14 2.679 -1.332 -0.910
H15 1.724 0.281 0.572
H16 0.780 -1.184 0.756
H17 -2.625 1.352 -0.426
H18 -1.752 2.740 0.223
H19 -2.784 1.771 1.293
H20 -1.383 0.881 2.789
H21 0.085 -0.016 2.310

Bonds of each atom but hydrogen, with their lengths:
C1: C2 1.523, H10 1.087, H11 1.091, H12 1.088
C2: C1 1.523, C3 1.522, H13 1.089, H14 1.092
C3: C2 1.522, C4 1.518, H15 1.092, H16 1.092
C4: C3 1.518, O5 1.215, N6 1.383
O5: C4 1.215
N6: C4 1.383, C7 1.457, C8 1.410
C7: N6 1.457, H17 1.084, H18 1.089, H19 1.087
C8: N6 1.410, F9 1.398, H20 1.088, H21 1.083
F9: C8 1.398

Double bond: C4=O5

SMILES: CCCC(=O)N(C)CF

---

Positions:
C1 -2.430 1.514 -0.218
C2 -1.491 0.606 0.053
C3 -1.773 -0.643 0.831
C4 -0.062 0.798 -0.428
C5 0.881 0.891 0.735
C6 1.934 0.093 0.906
C7 2.302 -0.984 -0.054
F8 2.309 -2.213 0.635
C9 1.371 -1.099 -1.211
C10 0.320 -0.296 -1.380
H11 -3.449 1.383 0.117
H12 -2.201 2.409 -0.782
H13 -1.518 -1.528 0.247
H14 -1.166 -0.682 1.737
H15 -2.823 -0.700 1.110
H16 -0.037 1.750 -0.969
H17 0.662 1.657 1.469
H18 2.573 0.203 1.773
H19 3.329 -0.854 -0.401
H20 1.589 -1.879 -1.928
H21 -0.322 -0.426 -2.243

Bonds of each atom but hydrogen, with their lengths:
C1: C2 1.334, H11 1.081, H12 1.082
C2: C1 1.334, C3 1.498, C4 1.520
C3: C2 1.498, H13 1.091, H14 1.091, H15 1.088
C4: C2 1.520, C5 1.500, C10 1.500, H16 1.095
C5: C4 1.500, C6 1.332, H17 1.083
C6: C5 1.332, C7 1.489, H18 1.083
C7: C6 1.489, F8 1.409, C9 1.490, H19 1.092
F8: C7 1.409
C9: C7 1.490, C10 1.333, H20 1.082
C10: C4 1.500, C9 1.333, H21 1.083

Double bonds: C1=C2, C5=C6, C9=C10

SMILES: C=C(C)[C@H]1C=C[C@@H](F)C=C1

---

Positions:
O1 -2.468 1.120 1.164
S2 -1.075 1.185 0.957
O3 -0.144 1.484 1.974
O4 -0.768 2.208 -0.202
O5 -0.689 -0.184 0.288
C6 0.716 -0.416 0.096
C7 0.815 -1.634 -0.785
F8 0.373 -1.342 -2.029
F9 2.123 -1.973 -0.878
H10 -1.510 2.204 -0.822
H11 1.180 0.431 -0.407
H12 1.194 -0.598 1.054
H13 0.251 -2.486 -0.411

Bonds of each atom but hydrogen, with their lengths:
O1: S2 1.410
S2: O1 1.410, O3 1.411, O4 1.576, O5 1.572
O3: S2 1.411
O4: S2 1.576, H10 0.967
O5: S2 1.572, C6 1.437
C6: O5 1.437, C7 1.506, H11 1.089, H12 1.086
C7: C6 1.506, F8 1.352, F9 1.354, H13 1.088
F8: C7 1.352
F9: C7 1.354

Double bonds: O1=S2, S2=O3

SMILES: O=S(=O)(O)OCC(F)F

---

Positions:
C1 1.328 -1.746 -2.708
C2 0.377 -1.013 -1.801
O3 -0.446 -0.238 -2.248
C4 0.491 -1.323 -0.325
C5 -0.501 -0.607 0.584
C6 -0.021 0.747 1.106
C7 0.212 1.774 0.001
O8 -0.963 2.073 -0.717
C9 -1.034 1.326 2.102
C10 -1.237 0.452 3.255
N11 -1.369 -0.263 4.154
H12 1.143 -2.817 -2.640
H13 2.357 -1.576 -2.389
H14 1.194 -1.414 -3.732
H15 0.377 -2.407 -0.237
H16 1.525 -1.123 -0.023
H17 -0.707 -1.247 1.442
H18 -1.447 -0.476 0.055
H19 0.930 0.602 1.627
H20 1.005 1.428 -0.670
H21 0.556 2.709 0.448
H22 -1.086 1.357 -1.350
H23 -0.693 2.297 2.464
H24 -1.988 1.486 1.599

Bonds of each atom but hydrogen, with their lengths:
C1: C2 1.505, H12 1.089, H13 1.091, H14 1.085
C2: C1 1.505, O3 1.216, C4 1.513
O3: C2 1.216
C4: C2 1.513, C5 1.524, H15 1.094, H16 1.096
C5: C4 1.524, C6 1.528, H17 1.090, H18 1.092
C6: C5 1.528, C7 1.526, C9 1.534, H19 1.094
C7: C6 1.526, O8 1.409, H20 1.095, H21 1.092
O8: C7 1.409, H22 0.964
C9: C6 1.534, C10 1.461, H23 1.091, H24 1.090
C10: C9 1.461, N11 1.156
N11: C10 1.156

Double bond: C2=O3
Triple bond: C10#N11

SMILES: CC(=O)CC[C@@H](CO)CC#N

---

Positions:
C1 0.543 4.489 0.129
C2 1.072 3.666 1.034
O3 1.040 2.308 1.060
C4 0.396 1.649 -0.031
C5 0.900 0.229 0.006
C6 0.154 -0.869 -0.152
Si7 0.834 -2.604 -0.116
C8 2.669 -2.548 0.223
C9 0.509 -3.420 -1.765
C10 -0.043 -3.559 1.229
C11 -1.093 1.774 0.044
C12 -1.971 1.951 -0.989
C13 -3.329 1.961 -0.562
C14 -3.444 1.792 0.788
S15 -1.917 1.616 1.542
H16 0.685 5.549 0.265
H17 -0.038 4.156 -0.717
H18 1.617 4.035 1.891
H19 0.731 2.116 -0.966
H20 1.972 0.161 0.163
H21 -0.916 -0.723 -0.300
H22 3.203 -2.020 -0.567
H23 3.075 -3.558 0.280
H24 2.884 -2.049 1.169
H25 -0.558 -3.440 -1.989
H26 0.870 -4.450 -1.771
H27 1.009 -2.883 -2.573
H28 0.123 -3.103 2.206
H29 -1.120 -3.583 1.053
H30 0.311 -4.589 1.272
H31 -1.654 2.072 -2.014
H32 -4.172 2.097 -1.221
H33 -4.343 1.780 1.381

Bonds of each atom but hydrogen, with their lengths:
C1: C2 1.333, H16 1.078, H17 1.079
C2: C1 1.333, O3 1.359, H18 1.081
O3: C2 1.359, C4 1.428
C4: O3 1.428, C5 1.507, C11 1.496, H19 1.098
C5: C4 1.507, C6 1.337, H20 1.086
C6: C5 1.337, Si7 1.864, H21 1.090
Si7: C6 1.864, C8 1.867, C9 1.868, C10 1.868
C8: Si7 1.867, H22 1.090, H23 1.090, H24 1.091
C9: Si7 1.868, H25 1.090, H26 1.091, H27 1.091
C10: Si7 1.868, H28 1.091, H29 1.092, H30 1.090
C11: C4 1.496, C12 1.367, S15 1.717
C12: C11 1.367, C13 1.424, H31 1.080
C13: C12 1.424, C14 1.365, H32 1.079
C14: C13 1.365, S15 1.712, H33 1.077
S15: C11 1.717, C14 1.712

Double bonds: C1=C2, C5=C6
Aromatic bonds: C11:C12, C11:S15, C12:C13, C13:C14, C14:S15

SMILES: C=CO[C@@H](/C=C/[Si](C)(C)C)c1cccs1

---

Positions:
C1 -3.368 -0.140 -1.937
C2 -2.078 0.147 -1.758
C3 -1.531 0.802 -0.527
C4 -0.542 -0.110 0.219
C5 0.647 -0.452 -0.654
C6 1.385 0.524 -1.327
C7 2.480 0.179 -2.114
C8 2.854 -1.153 -2.251
C9 2.119 -2.137 -1.601
C10 1.029 -1.786 -0.813
C11 -0.144 0.417 1.630
C12 -1.388 0.470 2.520
C13 0.490 1.805 1.585
C14 0.848 -0.555 2.268
H15 -3.720 -0.626 -2.834
H16 -4.104 0.109 -1.183
H17 -1.363 -0.120 -2.529
H18 -2.362 1.067 0.126
H19 -1.033 1.734 -0.803
H20 -1.068 -1.054 0.402
H21 1.106 1.565 -1.247
H22 3.040 0.953 -2.621
H23 3.701 -1.421 -2.867
H24 2.392 -3.178 -1.708
H25 0.459 -2.559 -0.314
H26 -1.101 0.715 3.542
H27 -1.896 -0.496 2.536
H28 -2.102 1.225 2.190
H29 1.423 1.802 1.021
H30 -0.180 2.544 1.144
H31 0.720 2.134 2.599
H32 1.071 -0.241 3.288
H33 0.434 -1.565 2.309
H34 1.784 -0.596 1.711

Bonds of each atom but hydrogen, with their lengths:
C1: C2 1.334, H15 1.079, H16 1.083
C2: C1 1.334, C3 1.498, H17 1.085
C3: C2 1.498, C4 1.538, H18 1.090, H19 1.092
C4: C3 1.538, C5 1.514, C11 1.558, H20 1.096
C5: C4 1.514, C6 1.396, C10 1.397
C6: C5 1.396, C7 1.392, H21 1.081
C7: C6 1.392, C8 1.390, H22 1.082
C8: C7 1.390, C9 1.390, H23 1.081
C9: C8 1.390, C10 1.390, H24 1.082
C10: C5 1.397, C9 1.390, H25 1.082
C11: C4 1.558, C12 1.531, C13 1.527, C14 1.528
C12: C11 1.531, H26 1.089, H27 1.092, H28 1.090
C13: C11 1.527, H29 1.090, H30 1.091, H31 1.091
C14: C11 1.528, H32 1.090, H33 1.092, H34 1.090

Double bond: C1=C2
Aromatic bonds: C5:C6, C5:C10, C6:C7, C7:C8, C8:C9, C9:C10

SMILES: C=CC[C@@H](c1ccccc1)C(C)(C)C

---

Positions:
C1 -1.773 1.203 2.052
C2 -1.338 0.539 0.974
C3 0.074 0.498 0.638
C4 0.660 -0.110 -0.406
C5 -0.012 -0.896 -1.480
O6 0.258 -0.728 -2.645
S7 -1.140 -2.154 -0.927
C8 2.134 0.040 -0.668
F9 2.724 -1.186 -0.614
F10 2.726 0.809 0.274
H11 -1.083 1.714 2.710
H12 -2.824 1.248 2.297
H13 -2.047 0.039 0.329
H14 0.724 1.068 1.291
H15 -1.426 -2.547 -2.175
H16 2.340 0.465 -1.648

Bonds of each atom but hydrogen, with their lengths:
C1: C2 1.339, H11 1.082, H12 1.080
C2: C1 1.339, C3 1.452, H13 1.081
C3: C2 1.452, C4 1.343, H14 1.083
C4: C3 1.343, C5 1.491, C8 1.505
C5: C4 1.491, O6 1.208, S7 1.778
O6: C5 1.208
S7: C5 1.778, H15 1.339
C8: C4 1.505, F9 1.362, F10 1.352, H16 1.088
F9: C8 1.362
F10: C8 1.352

Double bonds: C1=C2, C3=C4, C5=O6

SMILES: C=C/C=C(\C(=O)S)C(F)F